# Bonds broken and formed (computed, gas phase, 298.15 K, bond dissociation enthalpies in kJ/mol, from a machine-learned potential, ±2 kJ/mol)

CSc1ccc(F)cn1 + Cl → CSc1ccc(Cl)cn1 + F; broken C-F in CSc1ccc(F)cn1 525.1, Cl-H in Cl 431.1; formed C-Cl in CSc1ccc(Cl)cn1 406.2, F-H in F 570.3; ΔH 956.2 - 976.5 = -20.3 kJ/mol